## Geometry, computed (gas phase, Å, at the energy minimum)

31
C15H14N2
C 3.257 0.453 -0.354
C -0.883 1.538 -0.583
H -4.412 2.070 0.490
H -6.196 0.340 0.400
H 4.731 -1.097 -0.321
H 3.574 -3.597 0.765
H 2.233 2.976 -0.525
C 1.394 0.169 1.130
N -5.181 -0.928 -0.861
H 0.484 0.541 1.580
C -3.095 0.954 -0.788
N -2.091 1.935 -0.744
C 3.789 -0.750 0.085
C 1.499 2.197 -0.350
H -2.106 -0.406 -2.142
H 4.787 -2.731 1.698
H 3.241 -3.155 2.437
C 3.716 -2.821 1.517
C 2.036 0.922 0.144
C -4.281 1.167 -0.089
H -0.055 3.489 -0.933
H 3.784 1.034 -1.099
C -4.049 -1.107 -1.546
C 0.212 2.489 -0.617
C 1.938 -1.031 1.573
C -5.273 0.201 -0.148
H -0.646 0.482 -0.440
C -2.986 -0.212 -1.545
H -3.988 -2.015 -2.132
C 3.136 -1.516 1.053
H 1.429 -1.592 2.347

Structure: Cc1ccc(/C=C\C=N\c2ccncc2)cc1